Conformers (calculated, gas phase, atoms numbered as in the SMILES, hydrogens last, ±0.4 kJ/mol):

N#C[C@@H]1N[C@H]1N

{"conformer": "1", "shape": "N4-C5-N6-H10 151°", "energy_above_the_lowest_kj_per_mol": 0.00}
{"conformer": "2", "shape": "N4-C5-N6-H10 -80°", "energy_above_the_lowest_kj_per_mol": 7.84}

N#C[C@@H]1N[C@@H]1OC(F)(F)F

{"conformer": "1", "shape": "N4-C5-O6-C7 -171°; C5-O6-C7-F8 176°", "energy_above_the_lowest_kj_per_mol": 0.00}
{"conformer": "2", "shape": "N4-C5-O6-C7 -166°; C5-O6-C7-F8 -63°", "energy_above_the_lowest_kj_per_mol": 2.11}

N#C[C@@H]1N[C@H]1OC(F)(F)F

{"conformer": "1", "shape": "N4-C5-O6-C7 159°; C5-O6-C7-F8 -62°", "energy_above_the_lowest_kj_per_mol": 0.00}
{"conformer": "2", "shape": "N4-C5-O6-C7 169°; C5-O6-C7-F8 -178°", "energy_above_the_lowest_kj_per_mol": 4.21}

N#C[C@@H]1N[C@H]1[N+](=O)[O-]

{"conformer": "1", "shape": "N4-C5-N6-O7 -160°", "energy_above_the_lowest_kj_per_mol": 0.00}
{"conformer": "2", "shape": "N4-C5-N6-O7 40°", "energy_above_the_lowest_kj_per_mol": 7.21}

N#C[C@@H]1N[C@@H]1[SiH3]

{"conformer": "1", "shape": "differs in other angles", "energy_above_the_lowest_kj_per_mol": 0.00}
{"conformer": "2", "shape": "differs in other angles", "energy_above_the_lowest_kj_per_mol": 3.62}

N#C[C@@H]1N[C@H]1c1ccccc1

{"conformer": "1", "shape": "N4-C5-C6-C7 -169°", "energy_above_the_lowest_kj_per_mol": 0.00}
{"conformer": "2", "shape": "N4-C5-C6-C7 126°", "energy_above_the_lowest_kj_per_mol": 10.48}